## Conformers of CS(=O)(=O)[C@@H]1CCCC[C@@H]1O (calculated, gas phase, atoms numbered as in the SMILES, hydrogens last, machine-learned potential, ±0.004 eV)

conformer: shape | ΔE (eV)
1: C1-S2-C5-C6 -167°; C9-C10-O11-H25 -168°; S2 on C5 equatorial; O11 on C10 axial; hydrogen bond O11-H···O4 1.94 Å | 0.000
2: C1-S2-C5-C6 53°; C9-C10-O11-H25 66°; S2 on C5 equatorial; O11 on C10 axial | 0.071
3: C1-S2-C5-C6 -142°; C9-C10-O11-H25 -49°; S2 on C5 axial; O11 on C10 equatorial; hydrogen bond O11-H···O3 2.23 Å | 0.082
4: C1-S2-C5-C6 -81°; C9-C10-O11-H25 -76°; S2 on C5 axial; O11 on C10 equatorial; hydrogen bond O11-H···O3 1.92 Å | 0.127
5: C1-S2-C5-C6 -159°; C9-C10-O11-H25 46°; S2 on C5 axial; O11 on C10 equatorial | 0.141